**Reaction enthalpies from bond strengths, computed (gas phase, 298.15 K, bond dissociation enthalpies in kJ/mol, ±1.7 kJ/mol)**

C[SiH2]Br + bromine, BrBr → BrC[SiH2]Br + hydrogen bromide, Br: ΔH -30.1 kJ/mol
  broken: C-H in C[SiH2]Br 425.8, Br-Br in bromine, BrBr 192.5
  formed: C-Br in BrC[SiH2]Br 283.7, H-Br in hydrogen bromide, Br 364.7